Calculated effects of one substituent (gas phase, 298.15 K, ±2 kJ/mol)

Bond dissociation enthalpy:

substituent: molecule | product | bond dissociation enthalpy (kJ/mol)
dimethylamino: CN(C)c1ccc2cc(C=O)oc2c1 | CN(C)c1c[c]c2cc(C=O)oc2c1 + [H] | 474
tert-butyl: CC(C)(C)c1ccc2cc(C=O)oc2c1 | CC(C)(C)c1c[c]c2cc(C=O)oc2c1 + [H] | 475
aminomethyl: NCc1ccc2cc(C=O)oc2c1 | NCc1c[c]c2cc(C=O)oc2c1 + [H] | 475
isopropyl: CC(C)c1ccc2cc(C=O)oc2c1 | CC(C)c1c[c]c2cc(C=O)oc2c1 + [H] | 475
amino: Nc1ccc2cc(C=O)oc2c1 | Nc1c[c]c2cc(C=O)oc2c1 + [H] | 476
vinyl: C=Cc1ccc2cc(C=O)oc2c1 | C=Cc1c[c]c2cc(C=O)oc2c1 + [H] | 476
phenyl: O=Cc1cc2ccc(-c3ccccc3)cc2o1 | O=Cc1cc2[c]cc(-c3ccccc3)cc2o1 + [H] | 476
acetyl: CC(=O)c1ccc2cc(C=O)oc2c1 | CC(=O)c1c[c]c2cc(C=O)oc2c1 + [H] | 476
methoxy: COc1ccc2cc(C=O)oc2c1 | COc1c[c]c2cc(C=O)oc2c1 + [H] | 476
acetamido: CC(=O)Nc1ccc2cc(C=O)oc2c1 | CC(=O)Nc1c[c]c2cc(C=O)oc2c1 + [H] | 477
hydroxy: O=Cc1cc2ccc(O)cc2o1 | O=Cc1cc2[c]cc(O)cc2o1 + [H] | 477
formyl: O=Cc1ccc2cc(C=O)oc2c1 | O=Cc1c[c]c2cc(C=O)oc2c1 + [H] | 477
bromo: O=Cc1cc2ccc(Br)cc2o1 | O=Cc1cc2[c]cc(Br)cc2o1 + [H] | 477
ethynyl: C#Cc1ccc2cc(C=O)oc2c1 | C#Cc1c[c]c2cc(C=O)oc2c1 + [H] | 477
chloro: O=Cc1cc2ccc(Cl)cc2o1 | O=Cc1cc2[c]cc(Cl)cc2o1 + [H] | 477
acetoxy: CC(=O)Oc1ccc2cc(C=O)oc2c1 | CC(=O)Oc1c[c]c2cc(C=O)oc2c1 + [H] | 477
carboxy: O=Cc1cc2ccc(C(=O)O)cc2o1 | O=Cc1cc2[c]cc(C(=O)O)cc2o1 + [H] | 478
methylsulfonyl: CS(=O)(=O)c1ccc2cc(C=O)oc2c1 | CS(=O)(=O)c1c[c]c2cc(C=O)oc2c1 + [H] | 478
trifluoromethyl: O=Cc1cc2ccc(C(F)(F)F)cc2o1 | O=Cc1cc2[c]cc(C(F)(F)F)cc2o1 + [H] | 479
nitro: O=Cc1cc2ccc([N+](=O)[O-])cc2o1 | O=Cc1cc2[c]cc([N+](=O)[O-])cc2o1 + [H] | 479

Deprotonation enthalpy:

substituent: molecule | product | deprotonation enthalpy (kJ/mol)
cyano: N#CC(=O)CC=O | N#CC(=O)[CH-]C=O | 1323
methylsulfonyl: CS(=O)(=O)C(=O)CC=O | CS(=O)(=O)C(=O)[CH-]C=O | 1324
carboxy: O=CCC(=O)C(=O)O | O=C[CH-]C(=O)C(=O)O | 1326
carboxymethyl: O=CCC(=O)CC(=O)O | O=C[CH-]C(=O)CC(=O)O | 1329
bromo: O=CCC(=O)Br | O=C[CH-]C(=O)Br | 1333
4-cyanophenyl: N#Cc1ccc(C(=O)CC=O)cc1 | N#Cc1ccc(C(=O)[CH-]C=O)cc1 | 1359
cyanomethyl: N#CCC(=O)CC=O | N#CCC(=O)[CH-]C=O | 1359
acetamido: CC(=O)NC(=O)CC=O | CC(=O)NC(=O)[CH-]C=O | 1363
acetoxy: CC(=O)OC(=O)CC=O | CC(=O)OC(=O)[CH-]C=O | 1366
hydroxy: O=CCC(=O)O | O=C[CH-]C(=O)O | 1372
hydroxymethyl: O=CCC(=O)CO | O=C[CH-]C(=O)CO | 1376
4-chlorophenyl: O=CCC(=O)c1ccc(Cl)cc1 | O=C[CH-]C(=O)c1ccc(Cl)cc1 | 1382
4-fluorophenyl: O=CCC(=O)c1ccc(F)cc1 | O=C[CH-]C(=O)c1ccc(F)cc1 | 1388
dimethylphosphino: CP(C)C(=O)CC=O | CP(C)C(=O)[CH-]C=O | 1389
fluoromethyl: O=CCC(=O)CF | O=C[CH-]C(=O)CF | 1390
methylthio: CSC(=O)CC=O | CSC(=O)[CH-]C=O | 1393
allyl: C=CCC(=O)CC=O | C=CCC(=O)[CH-]C=O | 1397
trimethylsilyl: C[Si](C)(C)C(=O)CC=O | C[Si](C)(C)C(=O)[CH-]C=O | 1398
4-methoxyphenyl: COc1ccc(C(=O)CC=O)cc1 | COc1ccc(C(=O)[CH-]C=O)cc1 | 1406
4-aminophenyl: Nc1ccc(C(=O)CC=O)cc1 | Nc1ccc(C(=O)[CH-]C=O)cc1 | 1413

Proton affinity:

substituent: molecule | product | proton affinity (kJ/mol)
nitro: O=C1CC([N+](=O)[O-])C(=O)N1 | O=C1CC([N+](=O)[O-])C(=[OH+])N1 | 790
difluoromethyl: O=C1CC(C(F)F)C(=O)N1 | O=C1CC(C(F)F)C(=[OH+])N1 | 806
cyanomethyl: N#CCC1CC(=O)NC1=O | N#CCC1CC(=O)NC1=[OH+] | 810
methylsulfonyl: CS(=O)(=O)C1CC(=O)NC1=O | CS(=O)(=O)C1CC(=O)NC1=[OH+] | 820
chloromethyl: O=C1CC(CCl)C(=O)N1 | O=C1CC(CCl)C(=[OH+])N1 | 824
methyl: CC1CC(=O)NC1=O | CC1CC(=O)NC1=[OH+] | 825
4-(trifluoromethyl)phenyl: O=C1CC(c2ccc(C(F)(F)F)cc2)C(=O)N1 | O=C1CC(c2ccc(C(F)(F)F)cc2)C(=[OH+])N1 | 826
methoxy: COC1CC(=O)NC1=O | COC1CC(=O)NC1=[OH+] | 830
ethyl: CCC1CC(=O)NC1=O | CCC1CC(=O)NC1=[OH+] | 830
vinyl: C=CC1CC(=O)NC1=O | C=CC1CC(=O)NC1=[OH+] | 834
isopropyl: CC(C)C1CC(=O)NC1=O | CC(C)C1CC(=O)NC1=[OH+] | 835
acetyl: CC(=O)C1CC(=O)NC1=O | CC(=O)C1CC(=O)NC1=[OH+] | 837
phenoxy: O=C1CC(Oc2ccccc2)C(=O)N1 | O=C1CC(Oc2ccccc2)C(=[OH+])N1 | 837
propynyl: CC#CC1CC(=O)NC1=O | CC#CC1CC(=O)NC1=[OH+] | 837
cyclobutyl: O=C1CC(C2CCC2)C(=O)N1 | O=C1CC(C2CCC2)C(=[OH+])N1 | 843
cyclopropyl: O=C1CC(C2CC2)C(=O)N1 | O=C1CC(C2CC2)C(=[OH+])N1 | 845
carbamoyl: NC(=O)C1CC(=O)NC1=O | NC(=O)C1CC(=O)NC1=[OH+] | 847
4-aminophenyl: Nc1ccc(C2CC(=O)NC2=O)cc1 | Nc1ccc(C2CC(=O)NC2=[OH+])cc1 | 865
methoxymethyl: COCC1CC(=O)NC1=O | COCC1CC(=O)NC1=[OH+] | 866
2-oxopropyl: CC(=O)CC1CC(=O)NC1=O | CC(=O)CC1CC(=O)NC1=[OH+] | 882